Geometry and vibrations of C[C@H]1CNC[C@H](/C=N\Cc2c(Br)cc(Br)cc2C(C)(C)C)C1, C18H26Br2N2, computed (isolated molecules, Å, at the energy minimum)

Vibrational wavenumbers, cm⁻¹: 21, 23, 42, 55, 68, 87, 113, 120, 126, 149, 166, 171, 195, 221, 227, 239, 249, 270, 279, 291, 305, 309, 320, 331, 363, 377, 383, 390, 411, 439, 445, 451, 490, 515, 543, 553, 572, 599, 610, 673, 704, 747, 767, 790, 825, 842, 878, 885, 887, 902, 906, 921, 932, 946, 958, 966, 968, 985, 1000, 1007, 1022, 1050, 1053, 1059, 1107, 1117, 1132, 1147, 1160, 1164, 1185, 1203, 1208, 1220, 1229, 1244, 1262, 1272, 1280, 1284, 1306, 1311, 1317, 1347, 1356, 1363, 1378, 1396, 1399, 1402, 1413, 1414, 1417, 1428, 1432, 1457, 1483, 1484, 1485, 1488, 1501, 1502, 1504, 1507, 1511, 1515, 1518, 1526, 1558, 1579, 1612, 1702, 2917, 2939, 3004, 3025, 3027, 3029, 3033, 3040, 3073, 3075, 3082, 3087, 3087, 3096, 3099, 3099, 3106, 3110, 3115, 3123, 3125, 3137, 3158, 3225, 3238, 3545
Zero-point energy: 1080.3 kJ/mol
Entropy at 298.15 K (vibrations below 60 cm^-1 counted as 60): 661.9 J/(mol K)
Rotational constants (GHz): 0.189, 0.140, 0.136

48
C18H26Br2N2
C -2.103 1.798 2.312
C -1.387 0.458 2.347
C -1.913 -0.421 3.473
N -1.214 -1.700 3.464
C -1.487 -2.449 2.246
C -0.940 -1.689 1.035
C 0.564 -1.649 1.091
N 1.412 -1.746 0.144
C 0.951 -1.951 -1.235
C 0.247 -0.746 -1.824
C -1.058 -0.898 -2.323
Br -1.855 -2.612 -2.560
C -1.878 0.159 -2.687
C -1.363 1.432 -2.550
Br -2.453 2.923 -2.942
C -0.053 1.630 -2.156
C 0.794 0.564 -1.829
C 2.249 0.959 -1.492
C 3.278 -0.161 -1.686
C 2.700 2.100 -2.424
C 2.318 1.467 -0.046
C -1.546 -0.274 1.018
H -1.978 2.340 3.250
H -3.173 1.659 2.143
H -1.719 2.424 1.506
H -0.322 0.627 2.533
H -3.001 -0.543 3.339
H -1.749 0.062 4.437
H -1.475 -2.247 4.272
H -2.565 -2.609 2.088
H -1.013 -3.428 2.323
H -1.255 -2.212 0.133
H 0.983 -1.516 2.087
H 1.822 -2.212 -1.830
H 0.278 -2.805 -1.274
H -2.881 -0.012 -3.047
H 0.311 2.643 -2.109
H 3.201 -0.598 -2.682
H 4.273 0.274 -1.595
H 3.189 -0.936 -0.932
H 2.184 3.039 -2.235
H 3.761 2.284 -2.259
H 2.559 1.832 -3.471
H 1.624 2.295 0.107
H 3.327 1.824 0.169
H 2.079 0.673 0.658
H -2.616 -0.370 0.801
H -1.111 0.318 0.211